**Calculated enthalpies of isomers (isolated molecules, 298.15 K, from a machine-learned potential, ±0.9 kJ/mol)**

**C3H5NO2**

isomer	ΔH relative to the lowest isomer listed (kJ/mol)
C/[N+]([O-])=C\C=O	3.1
C/[N+]([O-])=C/C=O	0.0

**C6H13N3O2**

isomer	ΔH relative to the lowest isomer listed (kJ/mol)
N[C@H]([C@H]1CCCNC1)[N+](=O)[O-]	3.0
N[C@H]([C@@H]1CCCNC1)[N+](=O)[O-]	0.0

**C10H14O2**

isomer	ΔH relative to the lowest isomer listed (kJ/mol)
C=CCCC(=O)/C=C(\O)C(=C)C	0.0
C=CCCC(=O)/C=C(/O)C(=C)C	56.0